Calculated geometry (isolated molecules, Å, at the energy minimum)

31
C9H19NO2
C -0.169 -0.310 0.208
C -2.603 0.046 0.078
O -0.189 -0.355 1.434
H 3.864 1.492 -1.384
C -3.387 -1.248 0.258
H 3.188 1.899 0.982
H -3.327 -3.121 1.299
C 2.010 0.839 -0.479
C 2.541 1.021 0.941
H -3.161 0.742 -0.547
H 0.823 1.970 -1.908
H -2.446 0.518 1.046
H -4.358 -0.996 0.687
H 1.666 -1.274 -0.187
H 2.846 0.534 -2.464
H 0.898 -0.609 -1.630
H -1.209 -0.133 -1.524
N -1.294 -0.144 -0.524
H 3.753 -0.256 -1.168
H 0.394 2.271 -0.219
C 1.225 2.079 -0.898
C 1.118 -0.416 -0.577
H 3.127 0.153 1.248
H 1.874 2.955 -0.889
C -2.689 -2.247 1.170
H 1.732 1.146 1.656
C 3.187 0.639 -1.432
H -1.757 -2.588 0.708
H -1.648 -1.174 2.377
O -2.444 -1.719 2.455
H -3.565 -1.713 -0.716
SMILES: CC(C)(C)CC(=O)NCCCO

24
C7H14ClNO
N -0.057 2.232 0.317
H -1.345 0.055 -1.000
C -1.375 -0.749 -0.264
C 0.027 -1.168 0.177
O 1.706 1.380 -0.819
H 0.907 -2.628 1.520
Cl -1.333 3.029 -1.918
C -0.080 -2.318 1.175
C 0.862 1.240 0.042
H 1.750 -0.309 1.158
H 0.942 -0.828 -1.769
H 1.832 -1.944 -0.739
H 0.334 -2.470 -1.514
C 0.832 -1.625 -1.037
C -0.189 3.342 -0.549
H -1.972 -0.415 0.588
H 0.771 3.555 -1.000
H -1.893 -1.596 -0.716
H -0.671 -2.030 2.046
H -0.560 -3.180 0.710
C 0.738 -0.000 0.892
H 0.201 0.231 1.815
H -0.590 4.200 -0.024
H -0.837 1.998 0.906
SMILES: CC(C)(C)CC(=O)NCCl

25
C7H15NO2
H 1.122 1.313 0.794
H 1.049 -2.711 -0.686
H 0.942 0.867 -1.755
H -0.414 -2.115 0.114
H 3.035 0.423 -0.388
C 1.138 -0.618 -0.178
H 0.976 -0.055 1.902
C 0.655 0.335 0.935
C -0.844 0.487 0.992
H 3.060 -1.252 -0.945
H -3.238 -0.045 -0.059
H 1.046 -2.399 1.053
H -3.020 2.735 -0.056
H -0.470 -0.186 -1.586
H -3.216 1.668 1.354
O -1.583 -0.369 1.461
C 0.671 -2.046 0.092
H -0.766 2.204 -0.109
O -3.351 0.800 -0.506
H 3.062 -0.899 0.784
C 0.619 -0.154 -1.538
H 1.008 -0.798 -2.326
C -2.791 1.757 0.355
N -1.356 1.639 0.475
C 2.665 -0.582 -0.181
SMILES: CC(C)(C)CC(=O)NCO

25
C7H15NOS
H 1.918 1.424 -1.727
H 3.394 -0.156 -0.473
S -3.397 -0.590 -1.372
H 3.054 0.667 1.051
H -3.742 -1.538 0.769
H -3.692 0.231 0.859
O -1.555 1.501 0.526
H 0.695 1.069 1.767
C -3.214 -0.648 0.440
H 1.517 -1.062 -1.868
C -1.077 0.422 0.834
H 1.598 2.300 -0.226
C 2.711 -0.118 0.376
H 2.772 -1.072 0.902
C 1.286 0.158 -0.101
C 1.258 1.482 -0.861
H -2.940 0.662 -1.487
H 0.836 -1.932 -0.496
C 0.835 -0.974 -1.022
H 0.522 -0.688 1.734
H 0.254 1.724 -1.203
H -0.167 -0.800 -1.416
H -1.394 -1.591 0.933
C 0.385 0.226 1.150
N -1.857 -0.699 0.911
SMILES: CC(C)(C)CC(=O)NCS

36
C13H20N2O
H -0.889 3.906 -1.375
H -1.164 2.070 1.037
H -0.662 -0.158 -2.282
O 2.310 0.005 -1.330
C 0.371 2.399 -0.445
H -0.550 0.577 0.328
C 0.397 -1.939 -1.850
H 0.774 4.433 -1.087
N -1.412 -3.005 3.467
H 1.200 2.822 1.500
H -0.360 4.310 0.261
C 0.819 1.823 -1.805
H -2.860 -3.196 1.249
C -0.051 3.848 -0.678
H 1.025 -2.229 2.764
C 1.519 2.366 0.561
H 2.379 2.922 0.186
H -2.062 -2.793 -1.042
H 1.447 -2.191 -1.979
C -0.978 -2.724 2.169
H -0.893 -2.531 4.187
H -1.652 1.613 -0.593
C -1.379 -2.660 -0.211
N 0.267 -0.518 -2.150
H -2.404 -2.899 3.602
C -0.065 -2.269 -0.456
C -1.836 -2.886 1.081
H 1.687 2.380 -2.158
H 1.845 1.347 0.760
C 0.345 -2.343 1.929
H 0.012 1.959 -2.530
C 0.792 -2.118 0.636
H -0.185 -2.493 -2.585
C -0.816 1.612 0.110
C 1.217 0.367 -1.736
H 1.813 -1.806 0.463
SMILES: CC(C)(C)CC(=O)NCc1ccc(N)cc1